# Computed effects of one substituent (gas phase, 298.15 K, from a machine-learned potential, ±0.03 eV)

## Bond dissociation enthalpy

| substituent | molecule | product | bond dissociation enthalpy (eV) |
| --- | --- | --- | --- |
| dimethylamino | Cc1nc(N(C)C)co1 | Cc1nc(N(C)C)[c]o1 + [H] | 4.888 |
| amino | Cc1nc(N)co1 | Cc1nc(N)[c]o1 + [H] | 5.026 |
| cyclopropyl | Cc1nc(C2CC2)co1 | Cc1nc(C2CC2)[c]o1 + [H] | 5.215 |
| phenyl | Cc1nc(-c2ccccc2)co1 | Cc1nc(-c2ccccc2)[c]o1 + [H] | 5.236 |
| tert-butyl | Cc1nc(C(C)(C)C)co1 | Cc1nc(C(C)(C)C)[c]o1 + [H] | 5.243 |
| vinyl | C=Cc1coc(C)n1 | C=Cc1[c]oc(C)n1 + [H] | 5.250 |
| methyl | Cc1coc(C)n1 | Cc1[c]oc(C)n1 + [H] | 5.252 |
| ethyl | CCc1coc(C)n1 | CCc1[c]oc(C)n1 + [H] | 5.252 |
| H | Cc1ncco1 | Cc1nc[c]o1 + [H] | 5.253 |
| isopropyl | Cc1nc(C(C)C)co1 | Cc1nc(C(C)C)[c]o1 + [H] | 5.254 |
| aminomethyl | Cc1nc(CN)co1 | Cc1nc(CN)[c]o1 + [H] | 5.256 |
| hydroxymethyl | Cc1nc(CO)co1 | Cc1nc(CO)[c]o1 + [H] | 5.271 |
| benzyl | Cc1nc(Cc2ccccc2)co1 | Cc1nc(Cc2ccccc2)[c]o1 + [H] | 5.278 |
| ethynyl | C#Cc1coc(C)n1 | C#Cc1[c]oc(C)n1 + [H] | 5.283 |
| methylthio | CSc1coc(C)n1 | CSc1[c]oc(C)n1 + [H] | 5.293 |
| formyl | Cc1nc(C=O)co1 | Cc1nc(C=O)[c]o1 + [H] | 5.294 |
| methoxy | COc1coc(C)n1 | COc1[c]oc(C)n1 + [H] | 5.294 |
| acetyl | CC(=O)c1coc(C)n1 | CC(=O)c1[c]oc(C)n1 + [H] | 5.296 |
| methoxycarbonyl | COC(=O)c1coc(C)n1 | COC(=O)c1[c]oc(C)n1 + [H] | 5.300 |
| cyano | Cc1nc(C#N)co1 | Cc1nc(C#N)[c]o1 + [H] | 5.310 |
| trifluoromethyl | Cc1nc(C(F)(F)F)co1 | Cc1nc(C(F)(F)F)[c]o1 + [H] | 5.316 |
| carbamoyl | Cc1nc(C(N)=O)co1 | Cc1nc(C(N)=O)[c]o1 + [H] | 5.322 |
| acetoxy | CC(=O)Oc1coc(C)n1 | CC(=O)Oc1[c]oc(C)n1 + [H] | 5.325 |
| bromo | Cc1nc(Br)co1 | Cc1nc(Br)[c]o1 + [H] | 5.329 |
| chloro | Cc1nc(Cl)co1 | Cc1nc(Cl)[c]o1 + [H] | 5.330 |
| carboxy | Cc1nc(C(=O)O)co1 | Cc1nc(C(=O)O)[c]o1 + [H] | 5.336 |
| hydroxy | Cc1nc(O)co1 | Cc1nc(O)[c]o1 + [H] | 5.343 |
| fluoro | Cc1nc(F)co1 | Cc1nc(F)[c]o1 + [H] | 5.351 |
| methylsulfonyl | Cc1nc(S(C)(=O)=O)co1 | Cc1nc(S(C)(=O)=O)[c]o1 + [H] | 5.353 |
| acetamido | CC(=O)Nc1coc(C)n1 | CC(=O)Nc1[c]oc(C)n1 + [H] | 5.355 |
| nitro | Cc1nc([N+](=O)[O-])co1 | Cc1nc([N+](=O)[O-])[c]o1 + [H] | 5.359 |

## Deprotonation enthalpy

| substituent | molecule | product | deprotonation enthalpy (eV) |
| --- | --- | --- | --- |
| nitro | NC(C(=O)NCc1ccccc1)[N+](=O)[O-] | N[C-](C(=O)NCc1ccccc1)[N+](=O)[O-] | 14.379 |
| formyl | NC(C=O)C(=O)NCc1ccccc1 | N[C-](C=O)C(=O)NCc1ccccc1 | 14.664 |
| carboxy | NC(C(=O)O)C(=O)NCc1ccccc1 | N[C-](C(=O)O)C(=O)NCc1ccccc1 | 14.725 |
| acetyl | CC(=O)C(N)C(=O)NCc1ccccc1 | CC(=O)[C-](N)C(=O)NCc1ccccc1 | 14.822 |
| cyano | N#CC(N)C(=O)NCc1ccccc1 | N#C[C-](N)C(=O)NCc1ccccc1 | 14.888 |
| methoxycarbonyl | COC(=O)C(N)C(=O)NCc1ccccc1 | COC(=O)[C-](N)C(=O)NCc1ccccc1 | 14.956 |
| methylsulfonyl | CS(=O)(=O)C(N)C(=O)NCc1ccccc1 | CS(=O)(=O)[C-](N)C(=O)NCc1ccccc1 | 15.018 |
| carbamoyl | NC(=O)C(N)C(=O)NCc1ccccc1 | NC(=O)[C-](N)C(=O)NCc1ccccc1 | 15.113 |
| ethynyl | C#CC(N)C(=O)NCc1ccccc1 | C#C[C-](N)C(=O)NCc1ccccc1 | 15.310 |
| vinyl | C=CC(N)C(=O)NCc1ccccc1 | C=C[C-](N)C(=O)NCc1ccccc1 | 15.406 |
| trifluoromethyl | NC(C(=O)NCc1ccccc1)C(F)(F)F | N[C-](C(=O)NCc1ccccc1)C(F)(F)F | 15.412 |
| difluoromethyl | NC(C(=O)NCc1ccccc1)C(F)F | N[C-](C(=O)NCc1ccccc1)C(F)F | 15.476 |
| phenyl | NC(C(=O)NCc1ccccc1)c1ccccc1 | N[C-](C(=O)NCc1ccccc1)c1ccccc1 | 15.525 |
| methylthio | CSC(N)C(=O)NCc1ccccc1 | CS[C-](N)C(=O)NCc1ccccc1 | 15.686 |
| 2-hydroxyethyl | NC(CCO)C(=O)NCc1ccccc1 | N[C-](CCO)C(=O)NCc1ccccc1 | 15.801 |
| mercapto | NC(S)C(=O)NCc1ccccc1 | N[C-](S)C(=O)NCc1ccccc1 | 15.809 |
| acetamido | CC(=O)NC(N)C(=O)NCc1ccccc1 | CC(=O)N[C-](N)C(=O)NCc1ccccc1 | 15.876 |
| chloro | NC(Cl)C(=O)NCc1ccccc1 | N[C-](Cl)C(=O)NCc1ccccc1 | 15.898 |
| hydroxymethyl | NC(CO)C(=O)NCc1ccccc1 | N[C-](CO)C(=O)NCc1ccccc1 | 16.037 |
| acetoxy | CC(=O)OC(N)C(=O)NCc1ccccc1 | CC(=O)O[C-](N)C(=O)NCc1ccccc1 | 16.062 |
| cyclopropyl | NC(C(=O)NCc1ccccc1)C1CC1 | N[C-](C(=O)NCc1ccccc1)C1CC1 | 16.064 |
| aminomethyl | NCC(N)C(=O)NCc1ccccc1 | NC[C-](N)C(=O)NCc1ccccc1 | 16.118 |
| isopropyl | CC(C)C(N)C(=O)NCc1ccccc1 | CC(C)[C-](N)C(=O)NCc1ccccc1 | 16.163 |
| dimethylamino | CN(C)C(N)C(=O)NCc1ccccc1 | CN(C)[C-](N)C(=O)NCc1ccccc1 | 16.166 |
| H | NCC(=O)NCc1ccccc1 | N[CH-]C(=O)NCc1ccccc1 | 16.176 |
| ethyl | CCC(N)C(=O)NCc1ccccc1 | CC[C-](N)C(=O)NCc1ccccc1 | 16.179 |
| tert-butyl | CC(C)(C)C(N)C(=O)NCc1ccccc1 | CC(C)(C)[C-](N)C(=O)NCc1ccccc1 | 16.184 |
| methoxy | COC(N)C(=O)NCc1ccccc1 | CO[C-](N)C(=O)NCc1ccccc1 | 16.216 |
| methyl | CC(N)C(=O)NCc1ccccc1 | C[C-](N)C(=O)NCc1ccccc1 | 16.220 |
| hydroxy | NC(O)C(=O)NCc1ccccc1 | N[C-](O)C(=O)NCc1ccccc1 | 16.227 |
| fluoro | NC(F)C(=O)NCc1ccccc1 | N[C-](F)C(=O)NCc1ccccc1 | 16.228 |
| amino | NC(N)C(=O)NCc1ccccc1 | N[C-](N)C(=O)NCc1ccccc1 | 16.236 |

## Hydration of the carbonyl group with O

| substituent | molecule | product | reaction enthalpy (eV) |
| --- | --- | --- | --- |
| nitro | O=C(C[N+](=O)[O-])C[N+](=O)[O-] | O=[N+]([O-])CC(O)(O)C[N+](=O)[O-] | -0.591 |
| carbamoyl | NC(=O)CC(=O)C[N+](=O)[O-] | NC(=O)CC(O)(O)C[N+](=O)[O-] | -0.553 |
| methylsulfonyl | CS(=O)(=O)CC(=O)C[N+](=O)[O-] | CS(=O)(=O)CC(O)(O)C[N+](=O)[O-] | -0.549 |
| mercapto | O=C(CS)C[N+](=O)[O-] | O=[N+]([O-])CC(O)(O)CS | -0.539 |
| amino | NCC(=O)C[N+](=O)[O-] | NCC(O)(O)C[N+](=O)[O-] | -0.534 |
| cyano | N#CCC(=O)C[N+](=O)[O-] | N#CCC(O)(O)C[N+](=O)[O-] | -0.531 |
| carboxy | O=C(O)CC(=O)C[N+](=O)[O-] | O=C(O)CC(O)(O)C[N+](=O)[O-] | -0.527 |
| acetamido | CC(=O)NCC(=O)C[N+](=O)[O-] | CC(=O)NCC(O)(O)C[N+](=O)[O-] | -0.512 |
| chloro | O=C(CCl)C[N+](=O)[O-] | O=[N+]([O-])CC(O)(O)CCl | -0.503 |
| methoxycarbonyl | COC(=O)CC(=O)C[N+](=O)[O-] | COC(=O)CC(O)(O)C[N+](=O)[O-] | -0.501 |
| fluoro | O=C(CF)C[N+](=O)[O-] | O=[N+]([O-])CC(O)(O)CF | -0.500 |
| hydroxy | O=C(CO)C[N+](=O)[O-] | O=[N+]([O-])CC(O)(O)CO | -0.499 |
| bromo | O=C(CBr)C[N+](=O)[O-] | O=[N+]([O-])CC(O)(O)CBr | -0.492 |
| acetoxy | CC(=O)OCC(=O)C[N+](=O)[O-] | CC(=O)OCC(O)(O)C[N+](=O)[O-] | -0.485 |
| vinyl | C=CCC(=O)C[N+](=O)[O-] | C=CCC(O)(O)C[N+](=O)[O-] | -0.479 |
| aminomethyl | NCCC(=O)C[N+](=O)[O-] | NCCC(O)(O)C[N+](=O)[O-] | -0.472 |
| ethynyl | C#CCC(=O)C[N+](=O)[O-] | C#CCC(O)(O)C[N+](=O)[O-] | -0.467 |
| trifluoromethyl | O=C(C[N+](=O)[O-])CC(F)(F)F | O=[N+]([O-])CC(O)(O)CC(F)(F)F | -0.453 |
| phenyl | O=C(Cc1ccccc1)C[N+](=O)[O-] | O=[N+]([O-])CC(O)(O)Cc1ccccc1 | -0.448 |
| hydroxymethyl | O=C(CCO)C[N+](=O)[O-] | O=[N+]([O-])CC(O)(O)CCO | -0.446 |
| cyclopropyl | O=C(CC1CC1)C[N+](=O)[O-] | O=[N+]([O-])CC(O)(O)CC1CC1 | -0.446 |
| dimethylamino | CN(C)CC(=O)C[N+](=O)[O-] | CN(C)CC(O)(O)C[N+](=O)[O-] | -0.438 |
| methylthio | CSCC(=O)C[N+](=O)[O-] | CSCC(O)(O)C[N+](=O)[O-] | -0.428 |
| benzyl | O=C(CCc1ccccc1)C[N+](=O)[O-] | O=[N+]([O-])CC(O)(O)CCc1ccccc1 | -0.427 |
| methoxy | COCC(=O)C[N+](=O)[O-] | COCC(O)(O)C[N+](=O)[O-] | -0.426 |
| H | CC(=O)C[N+](=O)[O-] | CC(O)(O)C[N+](=O)[O-] | -0.406 |
| methyl | CCC(=O)C[N+](=O)[O-] | CCC(O)(O)C[N+](=O)[O-] | -0.380 |
| ethyl | CCCC(=O)C[N+](=O)[O-] | CCCC(O)(O)C[N+](=O)[O-] | -0.379 |
| isopropyl | CC(C)CC(=O)C[N+](=O)[O-] | CC(C)CC(O)(O)C[N+](=O)[O-] | -0.317 |
| tert-butyl | CC(C)(C)CC(=O)C[N+](=O)[O-] | CC(C)(C)CC(O)(O)C[N+](=O)[O-] | -0.291 |